## Proton affinities, computed (gas phase, 298.15 K, from a machine-learned potential, ±2 kJ/mol)

### C=CCC1NC1c1ccc(C)cc1

ion formed: atom | proton affinity (kJ/mol)
- C=CCC1[NH2+]C1c1ccc(C)cc1: N | 960.7

### C=CC(SC#N)c1ccco1

- C=CC(SC#[NH+])c1ccco1: N | 827.8

### C=C(C)C=C=O

- C=C(C)C=C=[OH+]: O | 679.9

### CC(=O)NCC(N)CCO

- CC(=O)NCC([NH3+])CCO: N | 1004.6

### COC(=O)C1CC(NC(C)=O)CCC1=O

- COC(=O)C1CC(NC(C)=[OH+])CCC1=O: O | 912.6
- COC(=O)C1CC(NC(C)=O)CCC1=[OH+]: O | 880.7

### CCC=CCN

- CCC=CC[NH3+]: N | 925.2

### CC(=O)OC(O)CCCl

- CC(=[OH+])OC(O)CCCl: O | 833.0
- CC(=O)OC([OH2+])CCCl: O | 808.0
- CC(=O)[OH+]C(O)CCCl: O | 782.9

### C#CC=COC(C=C)C(F)F

- C#CC=C[OH+]C(C=C)C(F)F: O | 777.3

### N#CCC1CC(=O)NC1=O

- N#CCC1CC(=O)NC1=[OH+]: O | 809.6
- N#CCC1CC(=[OH+])NC1=O: O | 808.5
- [NH+]#CCC1CC(=O)NC1=O: N | 790.7

### NCCOC(=O)CCF

- [NH3+]CCOC(=O)CCF: N | 944.8